# Electron affinities of radicals, computed (isolated molecules, 298.15 K, ±2 kJ/mol)

radical: anion; electron affinity (kJ/mol)
N#CC1C[C](O)C(=O)O1: N#CC1C[C-](O)C(=O)O1; 182
N#C[C]1CC(O)C(=O)O1: N#C[C-]1CC(O)C(=O)O1; 197
N#CC1CC([O])C(=O)O1: N#CC1CC([O-])C(=O)O1; 313